# Reaction energies, computed (isolated molecules, 298.15 K, ±0.5 to 1 kcal/mol)

{"reaction": "Fc1[nH]ccc1Cl + ClCl (chlorine) -> Fc1[nH]cc(Cl)c1Cl + Cl (hydrogen chloride)", "type": "chlorination of the aromatic ring", "reaction_enthalpy_kcal_per_mol": -25.7, "gibbs_energy_of_reaction_kcal_per_mol": -25.3}
{"reaction": "Fc1[nH]ccc1Cl + O[N+](=O)[O-] (nitric acid) -> O=[N+]([O-])c1c[nH]c(F)c1Cl + O (water)", "type": "nitration of the aromatic ring with nitric acid", "reaction_enthalpy_kcal_per_mol": -25.6, "gibbs_energy_of_reaction_kcal_per_mol": -24.2}
{"reaction": "Fc1[nH]ccc1Cl + O[N+](=O)[O-] (nitric acid) -> O=[N+]([O-])c1cc(Cl)c(F)[nH]1 + O (water)", "type": "nitration of the aromatic ring with nitric acid", "reaction_enthalpy_kcal_per_mol": -29.2, "gibbs_energy_of_reaction_kcal_per_mol": -27.7}
{"reaction": "Fc1[nH]ccc1Cl + ClCl (chlorine) -> Fc1[nH]c(Cl)cc1Cl + Cl (hydrogen chloride)", "type": "chlorination of the aromatic ring", "reaction_enthalpy_kcal_per_mol": -25.6, "gibbs_energy_of_reaction_kcal_per_mol": -25.4}
{"reaction": "CC(=O)NCNS(=O)(=O)c1cccc(C#N)c1 + ClCl (chlorine) -> N#Cc1cccc(S(=O)(=O)NCNC(=O)CCl)c1 + Cl (hydrogen chloride)", "type": "chlorination of a saturated carbon", "reaction_enthalpy_kcal_per_mol": -25.2, "gibbs_energy_of_reaction_kcal_per_mol": -24.3}
{"reaction": "CC(=O)NCNS(=O)(=O)c1cccc(C#N)c1 + O[N+](=O)[O-] (nitric acid) -> CC(=O)NCNS(=O)(=O)c1cc(C#N)cc([N+](=O)[O-])c1 + O (water)", "type": "nitration of the aromatic ring with nitric acid", "reaction_enthalpy_kcal_per_mol": -23.0, "gibbs_energy_of_reaction_kcal_per_mol": -22.0}
{"reaction": "CC(=O)NCNS(=O)(=O)c1cccc(C#N)c1 + ClCl (chlorine) -> CC(=O)NC(Cl)NS(=O)(=O)c1cccc(C#N)c1 + Cl (hydrogen chloride)", "type": "chlorination of a saturated carbon", "reaction_enthalpy_kcal_per_mol": -26.2, "gibbs_energy_of_reaction_kcal_per_mol": -25.8}
{"reaction": "CC(=O)NCNS(=O)(=O)c1cccc(C#N)c1 + ClCl (chlorine) -> CC(=O)NCNS(=O)(=O)c1cc(C#N)ccc1Cl + Cl (hydrogen chloride)", "type": "chlorination of the aromatic ring", "reaction_enthalpy_kcal_per_mol": -25.1, "gibbs_energy_of_reaction_kcal_per_mol": -24.8}
{"reaction": "CC(=O)NCNS(=O)(=O)c1cccc(C#N)c1 + ClCl (chlorine) -> CC(=O)NCNS(=O)(=O)c1cccc(C#N)c1Cl + Cl (hydrogen chloride)", "type": "chlorination of the aromatic ring", "reaction_enthalpy_kcal_per_mol": -23.7, "gibbs_energy_of_reaction_kcal_per_mol": -23.4}
{"reaction": "CC(=O)NCNS(=O)(=O)c1cccc(C#N)c1 + O (water) -> CC(=O)O (acetic acid) + N#Cc1cccc(S(=O)(=O)NCN)c1", "type": "hydrolysis of the C(=O)-N bond", "reaction_enthalpy_kcal_per_mol": 7.8, "gibbs_energy_of_reaction_kcal_per_mol": 5.3}
{"reaction": "CC(=O)NCNS(=O)(=O)c1cccc(C#N)c1 + O (water) -> CC(=O)NCNS(=O)(=O)c1cccc(C(N)=O)c1", "type": "addition of water to the C≡N bond", "reaction_enthalpy_kcal_per_mol": -21.2, "gibbs_energy_of_reaction_kcal_per_mol": -9.2}
{"reaction": "CC(=O)NCNS(=O)(=O)c1cccc(C#N)c1 + O[N+](=O)[O-] (nitric acid) -> CC(=O)NCNS(=O)(=O)c1ccc([N+](=O)[O-])c(C#N)c1 + O (water)", "type": "nitration of the aromatic ring with nitric acid", "reaction_enthalpy_kcal_per_mol": -21.9, "gibbs_energy_of_reaction_kcal_per_mol": -20.3}
{"reaction": "C#CCC(Br)CC -> C#CCC=CC + Br (hydrogen bromide)", "type": "loss of hydrogen bromide", "reaction_enthalpy_kcal_per_mol": 17.5, "gibbs_energy_of_reaction_kcal_per_mol": 6.7}
{"reaction": "C#CCC(Br)CC -> C#CC=CCC + Br (hydrogen bromide)", "type": "loss of hydrogen bromide", "reaction_enthalpy_kcal_per_mol": 15.3, "gibbs_energy_of_reaction_kcal_per_mol": 4.4}
{"reaction": "C#CCC(Br)CC + [H][H] (hydrogen) -> C=CCC(Br)CC", "type": "hydrogenation of the C#C bond to C=C", "reaction_enthalpy_kcal_per_mol": -40.2, "gibbs_energy_of_reaction_kcal_per_mol": -31.4}
{"reaction": "C#CCC(Br)CC + Cl (hydrogen chloride) -> C#CCC(Cl)CC + Br (hydrogen bromide)", "type": "exchange of bromine for chlorine", "reaction_enthalpy_kcal_per_mol": 1.8, "gibbs_energy_of_reaction_kcal_per_mol": 1.8}
{"reaction": "C#CCC(Br)CC + C (methane) -> C#CCC (ethylacetylene) + CCCBr", "type": "exchange of groups with methane", "reaction_enthalpy_kcal_per_mol": 5.1, "gibbs_energy_of_reaction_kcal_per_mol": 2.9}
{"reaction": "C#CCC(Br)CC + ClCl (chlorine) -> C#CC(Cl)C(Br)CC + Cl (hydrogen chloride)", "type": "chlorination of a saturated carbon", "reaction_enthalpy_kcal_per_mol": -24.5, "gibbs_energy_of_reaction_kcal_per_mol": -23.9}
{"reaction": "C#CCC(Br)CC + N (ammonia) -> C#CCC(N)CC + Br (hydrogen bromide)", "type": "exchange of bromine for amino", "reaction_enthalpy_kcal_per_mol": 4.3, "gibbs_energy_of_reaction_kcal_per_mol": 5.1}
{"reaction": "C#CCC(Br)CC + ClCl (chlorine) -> C#CCC(Cl)(Br)CC + Cl (hydrogen chloride)", "type": "chlorination of a saturated carbon", "reaction_enthalpy_kcal_per_mol": -26.8, "gibbs_energy_of_reaction_kcal_per_mol": -25.7}
{"reaction": "CC(C)C(Br)CC(F)(F)F + Cl (hydrogen chloride) -> CC(C)C(Cl)CC(F)(F)F + Br (hydrogen bromide)", "type": "exchange of bromine for chlorine", "reaction_enthalpy_kcal_per_mol": 1.9, "gibbs_energy_of_reaction_kcal_per_mol": 1.8}
{"reaction": "CC(C)C(Br)CC(F)(F)F + C (methane) -> CC(C)C(C)Br + CC(F)(F)F", "type": "exchange of groups with methane", "reaction_enthalpy_kcal_per_mol": -0.8, "gibbs_energy_of_reaction_kcal_per_mol": -2.7}
{"reaction": "CC(C)C(Br)CC(F)(F)F + C (methane) -> CC(C)CBr + CCC(F)(F)F", "type": "exchange of groups with methane", "reaction_enthalpy_kcal_per_mol": 1.5, "gibbs_energy_of_reaction_kcal_per_mol": -1.4}
{"reaction": "CC(C)C(Br)CC(F)(F)F + ClCl (chlorine) -> CC(C)C(Cl)(Br)CC(F)(F)F + Cl (hydrogen chloride)", "type": "chlorination of a saturated carbon", "reaction_enthalpy_kcal_per_mol": -23.9, "gibbs_energy_of_reaction_kcal_per_mol": -22.7}
{"reaction": "CC(C)C(Br)CC(F)(F)F -> CC(C)C=CC(F)(F)F + Br (hydrogen bromide)", "type": "loss of hydrogen bromide", "reaction_enthalpy_kcal_per_mol": 17.5, "gibbs_energy_of_reaction_kcal_per_mol": 5.9}
{"reaction": "CC(C)C(Br)CC(F)(F)F -> CC(C)=CCC(F)(F)F + Br (hydrogen bromide)", "type": "loss of hydrogen bromide", "reaction_enthalpy_kcal_per_mol": 13.7, "gibbs_energy_of_reaction_kcal_per_mol": 1.8}
{"reaction": "CC(C)C(Br)CC(F)(F)F + N (ammonia) -> CC(C)C(N)CC(F)(F)F + Br (hydrogen bromide)", "type": "exchange of bromine for amino", "reaction_enthalpy_kcal_per_mol": 3.8, "gibbs_energy_of_reaction_kcal_per_mol": 4.3}
{"reaction": "CC(C)C(Br)CC(F)(F)F + ClCl (chlorine) -> CC(CCl)C(Br)CC(F)(F)F + Cl (hydrogen chloride)", "type": "chlorination of a saturated carbon", "reaction_enthalpy_kcal_per_mol": -28.5, "gibbs_energy_of_reaction_kcal_per_mol": -27.7}